**Isomers (computed, gas phase, 298.15 K)**

C9H16BNO2 (±2 kJ/mol)

isomer	relative enthalpy (kJ/mol)
C=C[C@@H](N/C=C\B(O)O)C1CCC1	0.0
C=C[C@@H](N/C=C/C1CCC1)B(O)O	32.8

C6H10ClNO (±0.8 kJ/mol)

isomer	relative enthalpy (kJ/mol)
COC/C=C/C=N/CCl	0.0
COC/C=C\C=N\CCl	9.7
COC/C=C/C=N\CCl	10.4
COC/C=C\C=N/CCl	23.1